## Computed interaction energies (gas phase, molecules kept rigid in the shapes that they have in contact, zero with the same shapes far apart, ±0.004 eV)

### COC(=O)C=O and N-methylacetamide, CNC(C)=O, C···O

{"distance_angstrom": 2.24, "energy_ev": -0.161}
{"distance_angstrom": 2.44, "energy_ev": -0.292}
{"distance_angstrom": 2.64, "energy_ev": -0.322}
{"distance_angstrom": 2.84, "energy_ev": -0.305}
{"distance_angstrom": 3.04, "energy_ev": -0.268}
{"distance_angstrom": 3.34, "energy_ev": -0.207}
{"distance_angstrom": 3.64, "energy_ev": -0.155}
{"distance_angstrom": 4.14, "energy_ev": -0.095}
{"distance_angstrom": 4.64, "energy_ev": -0.060}
{"distance_angstrom": 5.64, "energy_ev": -0.026}
{"distance_angstrom": 6.64, "energy_ev": -0.014}
{"distance_angstrom": 8.64, "energy_ev": -0.005}

### O=C1CC[C@@H]1Cl and ethanol, CCO, Cl···H

{"distance_angstrom": 2.15, "energy_ev": -0.096}
{"distance_angstrom": 2.35, "energy_ev": -0.190}
{"distance_angstrom": 2.55, "energy_ev": -0.211}
{"distance_angstrom": 2.75, "energy_ev": -0.199}
{"distance_angstrom": 2.95, "energy_ev": -0.176}
{"distance_angstrom": 3.25, "energy_ev": -0.138}
{"distance_angstrom": 3.55, "energy_ev": -0.106}
{"distance_angstrom": 4.05, "energy_ev": -0.068}
{"distance_angstrom": 4.55, "energy_ev": -0.045}
{"distance_angstrom": 5.55, "energy_ev": -0.022}
{"distance_angstrom": 6.55, "energy_ev": -0.013}
{"distance_angstrom": 8.55, "energy_ev": -0.005}

### NC(=O)CCO and fluoromethane, CF, H···F

{"distance_angstrom": 1.56, "energy_ev": -0.092}
{"distance_angstrom": 1.76, "energy_ev": -0.224}
{"distance_angstrom": 1.96, "energy_ev": -0.251}
{"distance_angstrom": 2.16, "energy_ev": -0.237}
{"distance_angstrom": 2.36, "energy_ev": -0.209}
{"distance_angstrom": 2.66, "energy_ev": -0.164}
{"distance_angstrom": 2.96, "energy_ev": -0.127}
{"distance_angstrom": 3.46, "energy_ev": -0.084}
{"distance_angstrom": 3.96, "energy_ev": -0.057}
{"distance_angstrom": 4.96, "energy_ev": -0.030}
{"distance_angstrom": 5.96, "energy_ev": -0.018}
{"distance_angstrom": 7.96, "energy_ev": -0.008}

### Cl[C@@H]1CCO1 and hydrogen cyanide, C#N, O···H

{"distance_angstrom": 1.68, "energy_ev": -0.106}
{"distance_angstrom": 1.88, "energy_ev": -0.209}
{"distance_angstrom": 2.08, "energy_ev": -0.232}
{"distance_angstrom": 2.28, "energy_ev": -0.220}
{"distance_angstrom": 2.48, "energy_ev": -0.196}
{"distance_angstrom": 2.78, "energy_ev": -0.157}
{"distance_angstrom": 3.08, "energy_ev": -0.124}
{"distance_angstrom": 3.58, "energy_ev": -0.085}
{"distance_angstrom": 4.08, "energy_ev": -0.060}
{"distance_angstrom": 5.08, "energy_ev": -0.033}
{"distance_angstrom": 6.08, "energy_ev": -0.020}
{"distance_angstrom": 8.08, "energy_ev": -0.010}

### methoxide, C[O-] and furan, c1ccoc1, O···H

{"distance_angstrom": 1.27, "energy_ev": -0.342}
{"distance_angstrom": 1.47, "energy_ev": -0.675}
{"distance_angstrom": 1.67, "energy_ev": -0.748}
{"distance_angstrom": 1.87, "energy_ev": -0.708}
{"distance_angstrom": 2.07, "energy_ev": -0.628}
{"distance_angstrom": 2.37, "energy_ev": -0.497}
{"distance_angstrom": 2.67, "energy_ev": -0.384}
{"distance_angstrom": 3.17, "energy_ev": -0.251}
{"distance_angstrom": 3.67, "energy_ev": -0.168}
{"distance_angstrom": 4.67, "energy_ev": -0.082}
{"distance_angstrom": 5.67, "energy_ev": -0.042}
{"distance_angstrom": 7.67, "energy_ev": -0.014}

### CO[SiH2]C and bromomethane, CBr, Si···Br

{"distance_angstrom": 3.56, "energy_ev": -0.086}
{"distance_angstrom": 3.76, "energy_ev": -0.153}
{"distance_angstrom": 3.96, "energy_ev": -0.169}
{"distance_angstrom": 4.16, "energy_ev": -0.159}
{"distance_angstrom": 4.36, "energy_ev": -0.140}
{"distance_angstrom": 4.66, "energy_ev": -0.107}
{"distance_angstrom": 4.96, "energy_ev": -0.079}
{"distance_angstrom": 5.46, "energy_ev": -0.047}
{"distance_angstrom": 5.96, "energy_ev": -0.028}
{"distance_angstrom": 6.96, "energy_ev": -0.011}
{"distance_angstrom": 7.96, "energy_ev": -0.005}
{"distance_angstrom": 9.96, "energy_ev": -0.002}